**Conformers (calculated, isolated molecules, atoms numbered as in the SMILES, hydrogens last, from a machine-learned potential, ±0.4 kJ/mol)**

COC/C=C\C(=O)OCc1ccc(F)cc1

conformer: shape | relative energy (kJ/mol)
1: C1-O2-C3-C4 -179°; O2-C3-C4-C5 -180°; C4-C5-C6-O7 1°; C5-C6-O8-C9 -178°; C6-O8-C9-C10 87° | 0.0
2: C1-O2-C3-C4 77°; O2-C3-C4-C5 -169°; C4-C5-C6-O7 -6°; C5-C6-O8-C9 -178°; C6-O8-C9-C10 84° | 4.2
3: C1-O2-C3-C4 -74°; O2-C3-C4-C5 160°; C4-C5-C6-O7 9°; C5-C6-O8-C9 -179°; C6-O8-C9-C10 87° | 4.8
4: C1-O2-C3-C4 180°; O2-C3-C4-C5 -180°; C4-C5-C6-O7 179°; C5-C6-O8-C9 179°; C6-O8-C9-C10 -179° | 7.2

CO[C@@H]1CC(=O)N(CN)C1

1: C1-O2-C3-C4 -77°; C5-N7-C8-N9 -90°; N7-C8-N9-H19 61° | 0.0
2: C1-O2-C3-C4 -77°; C5-N7-C8-N9 82°; N7-C8-N9-H19 59° | 0.2
3: C1-O2-C3-C4 -175°; C5-N7-C8-N9 -77°; N7-C8-N9-H19 61° | 0.4
4: C1-O2-C3-C4 -69°; C5-N7-C8-N9 69°; N7-C8-N9-H19 -61° | 1.1
5: C1-O2-C3-C4 -167°; C5-N7-C8-N9 -90°; N7-C8-N9-H19 -58° | 1.4

Cc1cccc(C(=O)[C@@H]2c3sncc3C[C@@H](CCO)C[C@H]2O)c1

1: C5-C6-C7-O8 -178°; C6-C7-C9-C10 -76°; C15-C16-C17-C18 77°; C16-C17-C18-O19 -60°; C17-C18-O19-H39 -176°; hydrogen bond O22-H···O8 2.02 Å | 0.0
2: C5-C6-C7-O8 1°; C6-C7-C9-C10 -76°; C15-C16-C17-C18 -174°; C16-C17-C18-O19 169°; C17-C18-O19-H39 175°; hydrogen bond O22-H···O8 2.03 Å | 0.6
3: C5-C6-C7-O8 6°; C6-C7-C9-C10 -161°; C15-C16-C17-C18 -172°; C16-C17-C18-O19 -67°; C17-C18-O19-H39 -26°; hydrogen bond O19-H···O22 1.96 Å | 5.7
4: C5-C6-C7-O8 165°; C6-C7-C9-C10 -56°; C15-C16-C17-C18 -59°; C16-C17-C18-O19 -56°; C17-C18-O19-H39 -64°; hydrogen bond O22-H···O8 2.26 Å | 10.9
5: C5-C6-C7-O8 167°; C6-C7-C9-C10 -57°; C15-C16-C17-C18 -60°; C16-C17-C18-O19 -57°; C17-C18-O19-H39 -64°; hydrogen bond O22-H···O8 2.25 Å | 11.0

Cc1cccc(C(=O)[C@@H]2c3sncc3C[C@H](CCO)C[C@@H]2O)c1

1: C5-C6-C7-O8 0°; C6-C7-C9-C10 -85°; C15-C16-C17-C18 -180°; C16-C17-C18-O19 -54°; C17-C18-O19-H39 -65°; hydrogen bond O22-H···O8 2.10 Å | 0.0
2: C5-C6-C7-O8 -30°; C6-C7-C9-C10 -22°; C15-C16-C17-C18 175°; C16-C17-C18-O19 -171°; C17-C18-O19-H39 -176°; hydrogen bond O22-H···O8 2.01 Å | 1.2
3: C5-C6-C7-O8 174°; C6-C7-C9-C10 -66°; C15-C16-C17-C18 56°; C16-C17-C18-O19 55°; C17-C18-O19-H39 67°; hydrogen bond O22-H···O8 1.98 Å | 4.9
4: C5-C6-C7-O8 161°; C6-C7-C9-C10 -127°; C15-C16-C17-C18 73°; C16-C17-C18-O19 176°; C17-C18-O19-H39 65° | 5.3
5: C5-C6-C7-O8 13°; C6-C7-C9-C10 -157°; C15-C16-C17-C18 170°; C16-C17-C18-O19 -173°; C17-C18-O19-H39 -176° | 7.3

Cc1cccc(C(=O)[C@@H]2c3sncc3C[C@H](CCO)C[C@H]2O)c1

1: C5-C6-C7-O8 -174°; C6-C7-C9-C10 -161°; C15-C16-C17-C18 62°; C16-C17-C18-O19 53°; C17-C18-O19-H39 64° | 0.0
2: C5-C6-C7-O8 9°; C6-C7-C9-C10 -162°; C15-C16-C17-C18 169°; C16-C17-C18-O19 -59°; C17-C18-O19-H39 178° | 0.3
3: C5-C6-C7-O8 166°; C6-C7-C9-C10 -61°; C15-C16-C17-C18 161°; C16-C17-C18-O19 -68°; C17-C18-O19-H39 163°; hydrogen bond O22-H···O8 2.18 Å | 0.9
4: C5-C6-C7-O8 -5°; C6-C7-C9-C10 -81°; C15-C16-C17-C18 178°; C16-C17-C18-O19 -56°; C17-C18-O19-H39 -67°; hydrogen bond O22-H···O8 2.02 Å | 1.8
5: C5-C6-C7-O8 5°; C6-C7-C9-C10 -160°; C15-C16-C17-C18 162°; C16-C17-C18-O19 -61°; C17-C18-O19-H39 -67° | 2.2

CC(=O)[C@@H]1CC[C@@H](/C=N/c2ccccc2)C1

1: C1-C2-C4-C5 -168°; C6-C7-C8-N9 112°; C8-N9-C10-C11 136° | 0.0
2: C1-C2-C4-C5 -155°; C6-C7-C8-N9 120°; C8-N9-C10-C11 47° | 3.5
3: C1-C2-C4-C5 -71°; C6-C7-C8-N9 -118°; C8-N9-C10-C11 48° | 4.1
4: C1-C2-C4-C5 -78°; C6-C7-C8-N9 107°; C8-N9-C10-C11 135° | 4.9
5: C1-C2-C4-C5 -170°; C6-C7-C8-N9 114°; C8-N9-C10-C11 135° | 6.1